# Bond dissociation enthalpies, calculated (isolated molecules, 298.15 K, from a machine-learned potential, ±2 kJ/mol)

## C#CCC=CC(=O)CC(C)=O

| bond | radicals formed | bond dissociation enthalpy (kJ/mol) |
| --- | --- | --- |
| C-C | [C]#C + [CH2]C=CC(=O)CC(C)=O | 450 |
| C-C | C#C[CH2] + [CH]=CC(=O)CC(C)=O | 378 |
| C-C | [CH]=CCC#C + CC(=O)C[C]=O | 413 |
| C-C | C#CCC=C[C]=O + [CH2]C(C)=O | 325 |
| C-C | C#CCC=CC([CH2])=O + C[C]=O | 323 |
| C-C | C#CCC=CC(=O)C[C]=O + [CH3] | 361 |
| C-H | [C]#CCC=CC(=O)CC(C)=O + [H] | 559 |
| C-H | C#C[CH]C=CC(=O)CC(C)=O + [H] | 324 |
| C-H | C#CC[C]=CC(=O)CC(C)=O + [H] | 459 |
| C-H | C#CCC=[C]C(=O)CC(C)=O + [H] | 473 |
| C-H | C#CCC=CC(=O)[CH]C(C)=O + [H] | 384 |
| C-H | C#CCC=CC(=O)CC([CH2])=O + [H] | 406 |

## C#CCC=CC(=O)CC=C

| bond | radicals formed | bond dissociation enthalpy (kJ/mol) |
| --- | --- | --- |
| C-C | [C]#C + [CH2]C=CC(=O)CC=C | 449 |
| C-C | C#C[CH2] + [CH]=CC(=O)CC=C | 376 |
| C-C | [CH]=CCC#C + C=CC[C]=O | 407 |
| C-C | C#CCC=C[C]=O + [CH2]C=C | 287 |
| C-C | C#CCC=CC([CH2])=O + [CH]=C | 393 |
| C-H | [C]#CCC=CC(=O)CC=C + [H] | 559 |
| C-H | C#C[CH]C=CC(=O)CC=C + [H] | 322 |
| C-H | C#CC[C]=CC(=O)CC=C + [H] | 462 |
| C-H | C#CCC=[C]C(=O)CC=C + [H] | 460 |
| C-H | C#CCC=CC(=O)[CH]C=C + [H] | 335 |
| C-H | C#CCC=CC(=O)C[C]=C + [H] | 455 |
| C-H | [CH]=CCC(=O)C=CCC#C + [H] | 467 |

## C#CCC=CC(=O)CCCO

| bond | radicals formed | bond dissociation enthalpy (kJ/mol) |
| --- | --- | --- |
| C-C | [C]#C + [CH2]C=CC(=O)CCCO | 449 |
| C-C | C#C[CH2] + [CH]=CC(=O)CCCO | 375 |
| C-C | [CH]=CCC#C + O=[C]CCCO | 408 |
| C-C | C#CCC=C[C]=O + [CH2]CCO | 354 |
| C-C | C#CCC=CC([CH2])=O + [CH2]CO | 353 |
| C-C | C#CCC=CC(=O)C[CH2] + [CH2]O | 364 |
| C-O | C#CCC=CC(=O)CC[CH2] + [OH] | 398 |
| C-H | [C]#CCC=CC(=O)CCCO + [H] | 555 |
| C-H | C#C[CH]C=CC(=O)CCCO + [H] | 322 |
| C-H | C#CC[C]=CC(=O)CCCO + [H] | 459 |
| C-H | C#CCC=[C]C(=O)CCCO + [H] | 459 |
| C-H | C#CCC=CC(=O)[CH]CCO + [H] | 386 |
| C-H | C#CCC=CC(=O)C[CH]CO + [H] | 416 |
| C-H | C#CCC=CC(=O)CC[CH]O + [H] | 392 |
| O-H | C#CCC=CC(=O)CCC[O] + [H] | 436 |

## C#CCC=CC(=O)CCl

| bond | radicals formed | bond dissociation enthalpy (kJ/mol) |
| --- | --- | --- |
| C-C | [C]#C + [CH2]C=CC(=O)CCl | 447 |
| C-C | C#C[CH2] + [CH]=CC(=O)CCl | 380 |
| C-C | [CH]=CCC#C + O=[C]CCl | 408 |
| C-C | C#CCC=C[C]=O + [CH2]Cl | 332 |
| C-Cl | C#CCC=CC([CH2])=O + [Cl] | 315 |
| C-H | [C]#CCC=CC(=O)CCl + [H] | 559 |
| C-H | C#C[CH]C=CC(=O)CCl + [H] | 321 |
| C-H | C#CC[C]=CC(=O)CCl + [H] | 459 |
| C-H | C#CCC=[C]C(=O)CCl + [H] | 461 |
| C-H | C#CCC=CC(=O)[CH]Cl + [H] | 373 |

## C#CCC=CC(=O)CN

| bond | radicals formed | bond dissociation enthalpy (kJ/mol) |
| --- | --- | --- |
| C-C | [C]#C + [CH2]C=CC(=O)CN | 450 |
| C-C | C#C[CH2] + [CH]=CC(=O)CN | 376 |
| C-C | [CH]=CCC#C + NC[C]=O | 407 |
| C-C | C#CCC=C[C]=O + [CH2]N | 323 |
| C-N | C#CCC=CC([CH2])=O + [NH2] | 336 |
| C-H | [C]#CCC=CC(=O)CN + [H] | 559 |
| C-H | C#C[CH]C=CC(=O)CN + [H] | 323 |
| C-H | C#CC[C]=CC(=O)CN + [H] | 457 |
| C-H | C#CCC=[C]C(=O)CN + [H] | 463 |
| C-H | C#CCC=CC(=O)[CH]N + [H] | 318 |
| N-H | C#CCC=CC(=O)C[NH] + [H] | 419 |

## C#CCC=CC(=O)CNC(C)=O

| bond | radicals formed | bond dissociation enthalpy (kJ/mol) |
| --- | --- | --- |
| C-C | [C]#C + [CH2]C=CC(=O)CNC(C)=O | 449 |
| C-C | C#C[CH2] + [CH]=CC(=O)CNC(C)=O | 381 |
| C-C | [CH]=CCC#C + CC(=O)NC[C]=O | 421 |
| C-C | C#CCC=C[C]=O + [CH2]NC(C)=O | 331 |
| C-N | C#CCC=CC([CH2])=O + CC([NH])=O | 382 |
| C-N | C#CCC=CC(=O)C[NH] + C[C]=O | 408 |
| C-C | C#CCC=CC(=O)CN[C]=O + [CH3] | 373 |
| C-H | [C]#CCC=CC(=O)CNC(C)=O + [H] | 559 |
| C-H | C#C[CH]C=CC(=O)CNC(C)=O + [H] | 322 |
| C-H | C#CC[C]=CC(=O)CNC(C)=O + [H] | 458 |
| C-H | C#CCC=[C]C(=O)CNC(C)=O + [H] | 467 |
| C-H | C#CCC=CC(=O)[CH]NC(C)=O + [H] | 336 |
| N-H | C#CCC=CC(=O)C[N]C(C)=O + [H] | 464 |
| C-H | C#CCC=CC(=O)CNC([CH2])=O + [H] | 412 |

## C#CCC=CC(=O)CO

| bond | radicals formed | bond dissociation enthalpy (kJ/mol) |
| --- | --- | --- |
| C-C | [C]#C + [CH2]C=CC(=O)CO | 450 |
| C-C | C#C[CH2] + [CH]=CC(=O)CO | 379 |
| C-C | [CH]=CCC#C + O=[C]CO | 421 |
| C-C | C#CCC=C[C]=O + [CH2]O | 346 |
| C-O | C#CCC=CC([CH2])=O + [OH] | 377 |
| C-H | [C]#CCC=CC(=O)CO + [H] | 559 |
| C-H | C#C[CH]C=CC(=O)CO + [H] | 323 |
| C-H | C#CC[C]=CC(=O)CO + [H] | 459 |
| C-H | C#CCC=[C]C(=O)CO + [H] | 466 |
| C-H | C#CCC=CC(=O)[CH]O + [H] | 334 |
| O-H | C#CCC=CC(=O)C[O] + [H] | 454 |

## C#CCC=CC(=O)COC

| bond | radicals formed | bond dissociation enthalpy (kJ/mol) |
| --- | --- | --- |
| C-C | [C]#C + [CH2]C=CC(=O)COC | 445 |
| C-C | C#C[CH2] + [CH]=CC(=O)COC | 378 |
| C-C | [CH]=CCC#C + COC[C]=O | 406 |
| C-C | C#CCC=C[C]=O + [CH2]OC | 328 |
| C-O | C#CCC=CC([CH2])=O + C[O] | 324 |
| C-O | C#CCC=CC(=O)C[O] + [CH3] | 347 |
| C-H | [C]#CCC=CC(=O)COC + [H] | 559 |
| C-H | C#C[CH]C=CC(=O)COC + [H] | 320 |
| C-H | C#CC[C]=CC(=O)COC + [H] | 460 |
| C-H | C#CCC=[C]C(=O)COC + [H] | 460 |
| C-H | C#CCC=CC(=O)[CH]OC + [H] | 349 |
| C-H | C#CCC=CC(=O)CO[CH2] + [H] | 404 |